## Calculated vibrations (isolated molecules, harmonic)

### CC(C)[C@@](O)(c1ncns1)[C@]12CCC[C@@H]1C[C@H](P(C)C)C2, C16H27N2OPS

Vibrational wavenumbers, cm⁻¹: 40, 59, 72, 73, 83, 106, 109, 160, 176, 179, 191, 194, 204, 219, 222, 240, 262, 272, 282, 287, 307, 324, 335, 340, 360, 374, 412, 428, 452, 468, 491, 524, 562, 593, 622, 634, 672, 686, 695, 712, 732, 738, 759, 786, 818, 826, 835, 875, 886, 891, 900, 909, 917, 925, 939, 946, 960, 966, 979, 983, 998, 1008, 1023, 1046, 1062, 1082, 1114, 1131, 1144, 1149, 1157, 1172, 1178, 1195, 1209, 1218, 1224, 1256, 1267, 1277, 1286, 1294, 1300, 1307, 1313, 1316, 1317, 1331, 1337, 1343, 1361, 1372, 1382, 1405, 1423, 1433, 1451, 1465, 1468, 1476, 1480, 1487, 1494, 1498, 1501, 1504, 1509, 1518, 1522, 1526, 1537, 2931, 3015, 3023, 3026, 3029, 3043, 3048, 3057, 3062, 3064, 3073, 3074, 3098, 3108, 3111, 3113, 3114, 3118, 3120, 3121, 3124, 3127, 3129, 3131, 3141, 3223, 3718
Zero-point energy: 259.9 kcal/mol
Entropy at 298.15 K (vibrations below 60 cm^-1 counted as 60): 629.8 J/(mol K)
Rotational constants (GHz): 0.416, 0.206, 0.200

### CN(CS(C)(=O)=O)c1ncc(S)[nH]1, C6H11N3O2S2

Vibrational wavenumbers, cm⁻¹: 46, 56, 76, 112, 135, 171, 184, 202, 206, 235, 264, 271, 317, 346, 356, 398, 454, 467, 517, 564, 612, 671, 685, 702, 749, 800, 857, 916, 959, 964, 972, 990, 1008, 1052, 1130, 1156, 1161, 1182, 1202, 1266, 1271, 1311, 1323, 1350, 1360, 1400, 1445, 1456, 1465, 1469, 1488, 1494, 1515, 1558, 1610, 2666, 3025, 3033, 3063, 3107, 3122, 3166, 3170, 3179, 3267, 3544
Zero-point energy: 114.8 kcal/mol
Entropy at 298.15 K (vibrations below 60 cm^-1 counted as 60): 493.2 J/(mol K)
Rotational constants (GHz): 1.051, 0.387, 0.305

### CN(C/C=N/O)[C@@H]1CS1, C5H10N2OS

Vibrational wavenumbers, cm⁻¹: 48, 73, 87, 164, 198, 204, 282, 338, 360, 393, 416, 434, 539, 575, 623, 680, 827, 899, 919, 964, 974, 1002, 1050, 1080, 1101, 1134, 1158, 1183, 1243, 1252, 1277, 1342, 1396, 1418, 1448, 1466, 1490, 1495, 1511, 1523, 1706, 3001, 3002, 3075, 3108, 3132, 3139, 3148, 3175, 3228, 3845
Zero-point energy: 97.4 kcal/mol
Entropy at 298.15 K (vibrations below 60 cm^-1 counted as 60): 416.6 J/(mol K)
Rotational constants (GHz): 4.178, 0.557, 0.540

### CN(C/C=N\O)[C@@H]1CS1, C5H10N2OS

Vibrational wavenumbers, cm⁻¹: 35, 56, 102, 152, 211, 225, 272, 322, 387, 405, 463, 503, 529, 593, 677, 694, 843, 849, 917, 927, 971, 999, 1044, 1079, 1100, 1112, 1150, 1183, 1235, 1255, 1301, 1340, 1376, 1406, 1421, 1462, 1482, 1493, 1512, 1523, 1715, 2997, 3001, 3069, 3107, 3138, 3145, 3176, 3186, 3229, 3848
Zero-point energy: 97.5 kcal/mol
Entropy at 298.15 K (vibrations below 60 cm^-1 counted as 60): 414.8 J/(mol K)
Rotational constants (GHz): 3.131, 0.647, 0.587

### O=[N+]([O-])c1ccc2cccc(CO)c2c1, C11H9NO3

Vibrational wavenumbers, cm⁻¹: 43, 71, 94, 123, 164, 195, 238, 278, 309, 330, 365, 427, 448, 490, 516, 525, 547, 594, 634, 662, 730, 751, 774, 803, 811, 855, 882, 920, 932, 935, 975, 988, 998, 1052, 1071, 1092, 1134, 1158, 1189, 1201, 1232, 1262, 1290, 1354, 1382, 1384, 1402, 1418, 1425, 1478, 1491, 1521, 1548, 1594, 1633, 1652, 1675, 3034, 3096, 3175, 3184, 3189, 3205, 3240, 3240, 3834
Zero-point energy: 114.7 kcal/mol
Entropy at 298.15 K (vibrations below 60 cm^-1 counted as 60): 456.2 J/(mol K)
Rotational constants (GHz): 0.999, 0.462, 0.323

### OCC/C(=C\c1cnnnc1)c1nccc2nc[nH]c12, C13H12N6O

Vibrational wavenumbers, cm⁻¹: 18, 31, 53, 75, 87, 133, 156, 167, 187, 216, 228, 247, 271, 296, 331, 364, 373, 419, 468, 496, 544, 557, 586, 606, 623, 665, 672, 683, 744, 754, 787, 798, 829, 849, 870, 875, 882, 902, 921, 945, 954, 960, 976, 989, 996, 1061, 1073, 1082, 1091, 1096, 1114, 1154, 1201, 1204, 1227, 1263, 1272, 1285, 1307, 1312, 1319, 1342, 1352, 1391, 1394, 1405, 1441, 1455, 1460, 1496, 1515, 1524, 1528, 1548, 1609, 1622, 1648, 1682, 3038, 3066, 3092, 3108, 3170, 3182, 3183, 3194, 3220, 3250, 3507, 3862
Zero-point energy: 154.3 kcal/mol
Entropy at 298.15 K (vibrations below 60 cm^-1 counted as 60): 541.0 J/(mol K)
Rotational constants (GHz): 0.783, 0.191, 0.166